## Geometry and vibrations, calculated (gas phase, Å, at the energy minimum)

### O=S(=O)(c1onc2c1SCCCC2)[C@@H]1CC[C@H](/C=N/O)CS1, C13H18N2O4S3

Harmonic vibrations (cm^-1): 11, 18, 35, 50, 64, 77, 111, 122, 144, 165, 178, 207, 216, 221, 250, 256, 271, 292, 310, 322, 325, 344, 369, 383, 391, 405, 422, 456, 474, 492, 495, 533, 551, 611, 625, 656, 681, 685, 712, 728, 744, 772, 789, 832, 845, 872, 935, 945, 948, 956, 966, 969, 973, 994, 1000, 1066, 1078, 1084, 1106, 1118, 1123, 1136, 1149, 1172, 1177, 1203, 1207, 1228, 1241, 1252, 1255, 1277, 1287, 1291, 1315, 1323, 1330, 1355, 1367, 1381, 1388, 1389, 1393, 1406, 1415, 1445, 1470, 1470, 1483, 1484, 1493, 1500, 1502, 1504, 1599, 1701, 3027, 3042, 3046, 3047, 3050, 3057, 3062, 3062, 3075, 3082, 3092, 3098, 3101, 3106, 3108, 3116, 3120, 3842
Zero-point energy: 196.6 kcal/mol
Entropy at 298.15 K (vibrations below 60 cm^-1 counted as 60): 632.6 J/(mol K)
Rotational constants (GHz): 0.395, 0.135, 0.116

40
O=S(=O)(c1onc2c1SCCCC2)[C@@H]1CC[C@H](/C=N/O)CS1
C -1.1816 2.9140 1.6383
S 0.0113 1.7856 -0.6281
C 1.7018 -1.3228 0.6233
C -2.5645 2.4575 1.1824
C -1.7189 1.3536 -0.9297
C 2.4492 -3.7560 -1.6483
H 2.7504 -1.6595 -2.0487
C 3.3389 -2.5165 -1.7162
O -1.0667 -0.3661 1.6280
S 0.5242 -2.3753 -0.1116
H 2.1422 -4.0106 0.4927
H -2.4988 3.3478 -0.7829
H -3.3009 3.1686 1.5588
H 0.8534 -4.6501 -0.5034
H -2.8007 1.4856 1.6197
H -4.5045 1.0375 -0.3300
H -1.9114 0.3544 -0.5396
O 2.6315 0.3687 1.7524
N 3.6679 -0.3058 1.1270
C 4.0041 -2.1726 -0.3804
H -1.1439 2.9613 2.7275
C 1.4796 -0.2549 1.4381
H 4.1071 -2.6785 -2.4715
C -0.0285 2.0370 1.1508
N -4.7774 2.7269 -1.4660
H 4.9328 -1.6268 -0.5368
H 0.9266 2.4998 1.4077
H -0.9848 3.9176 1.2575
O -6.0471 2.1767 -1.6944
C -2.6966 2.3695 -0.3400
H 4.2631 -3.0849 0.1618
H 1.8259 -3.7994 -2.5422
C 1.5634 -3.8288 -0.4122
S 0.0092 0.4798 2.0524
C -4.0894 1.9708 -0.7081
H -1.8058 1.3289 -2.0156
C 3.1308 -1.3005 0.4665
O 0.1905 0.7893 3.4361
H 3.0750 -4.6527 -1.6512
H -6.4572 2.8311 -2.2640

### O=S(=O)(c1onc2c1SCCCC2)[C@@H]1CC[C@H](/C=N\O)CS1, C13H18N2O4S3

Harmonic vibrations (cm^-1): 16, 24, 40, 45, 57, 94, 111, 123, 132, 172, 189, 194, 207, 217, 239, 250, 287, 306, 317, 322, 339, 361, 378, 396, 402, 430, 433, 477, 483, 490, 505, 574, 586, 596, 658, 665, 685, 698, 725, 734, 748, 770, 824, 826, 854, 865, 886, 901, 920, 931, 954, 960, 962, 989, 1018, 1062, 1067, 1089, 1104, 1116, 1129, 1138, 1154, 1158, 1179, 1198, 1212, 1232, 1244, 1258, 1269, 1282, 1286, 1312, 1321, 1334, 1336, 1363, 1366, 1383, 1388, 1397, 1400, 1400, 1407, 1430, 1460, 1474, 1475, 1481, 1486, 1494, 1500, 1511, 1599, 1704, 3027, 3031, 3038, 3039, 3042, 3042, 3061, 3064, 3075, 3081, 3084, 3085, 3096, 3099, 3108, 3123, 3164, 3844
Zero-point energy: 196.8 kcal/mol
Entropy at 298.15 K (vibrations below 60 cm^-1 counted as 60): 628.4 J/(mol K)
Rotational constants (GHz): 0.312, 0.180, 0.133

40
O=S(=O)(c1onc2c1SCCCC2)[C@@H]1CC[C@H](/C=N\O)CS1
C 1.4187 -1.3597 1.8410
O -3.3798 2.3653 0.5378
H -1.0345 -0.5229 -1.1491
H -0.0419 -3.6449 1.1361
C -0.8201 0.3842 -1.7181
H 0.8573 1.8067 -3.3676
H 3.8664 0.6257 -3.9982
H -1.1561 -2.6419 3.7930
S -2.0819 1.8055 0.3530
C 0.6172 0.8281 -1.4740
C 2.4382 2.3891 -2.0883
H -2.0602 -3.7074 2.7214
H -0.9472 0.1346 -2.7736
C 0.0319 -3.5099 2.2184
S -1.6311 2.9960 -2.2729
C -1.1640 -0.4961 1.8062
H 2.1528 -3.2967 2.2842
H 0.7720 1.0508 -0.4152
H 1.3311 -2.5334 3.6329
C -1.7955 -1.7702 1.9855
C -2.0792 0.1925 1.0692
C -1.8780 1.4379 -1.4028
H 0.2732 3.5569 -0.9276
N -2.9529 -1.8234 1.3782
H 2.4277 -0.9710 1.9838
S 0.3797 0.0037 2.4388
H 1.2603 -1.4622 0.7661
C 0.1328 3.2642 -1.9667
H 2.7100 3.1291 -1.3439
C -1.2863 -2.9420 2.7503
O -0.9134 2.4602 0.8547
O -3.1524 -0.5702 0.8011
H 0.3840 4.1111 -2.6057
H -2.8668 1.0884 -1.7030
C 1.2792 -2.6981 2.5545
H 1.2858 0.0099 -1.7433
C 0.9939 2.0556 -2.3138
N 3.4412 1.8635 -2.6769
H 0.1571 -4.5053 2.6463
O 3.0310 0.8964 -3.6117

### COC(=O)C[C@@H](C#N)OC, C6H9NO3

Harmonic vibrations (cm^-1): 33, 64, 81, 115, 151, 166, 180, 222, 268, 287, 309, 391, 437, 568, 581, 630, 718, 868, 894, 972, 1033, 1055, 1101, 1173, 1186, 1189, 1196, 1219, 1242, 1284, 1322, 1380, 1418, 1463, 1482, 1485, 1498, 1504, 1508, 1516, 1797, 2287, 3016, 3032, 3070, 3076, 3084, 3144, 3154, 3161, 3187
Zero-point energy: 94.6 kcal/mol
Entropy at 298.15 K (vibrations below 60 cm^-1 counted as 60): 439.7 J/(mol K)
Rotational constants (GHz): 2.636, 0.703, 0.616

19
COC(=O)C[C@@H](C#N)OC
C -0.3245 -0.8401 0.7617
H 3.2616 -2.0245 -0.5862
C -1.3309 0.0429 0.0509
O -0.8543 1.3596 0.1207
N -3.7094 -0.1428 1.1739
H 4.0254 -1.2108 0.8088
O 2.0204 -1.0232 0.7445
H -1.0950 3.2153 -0.6322
C 3.2651 -1.1372 0.0409
H -2.6150 2.3186 -0.4226
H -1.5132 1.9091 -1.7648
H 3.4245 -0.2602 -0.5798
C -2.6659 -0.0710 0.6813
C -1.5686 2.2442 -0.7268
H -0.1273 -0.4576 1.7597
H -0.7156 -1.8539 0.8543
H -1.4201 -0.2785 -0.9919
C 0.9490 -0.9049 -0.0445
O 0.9939 -0.8853 -1.2477

### CN([C@@H](CN)CNc1ccccc1)[C@H]1SC[C@H]1NO, C13H22N4OS

Harmonic vibrations (cm^-1): 22, 39, 40, 47, 70, 90, 108, 118, 143, 169, 182, 202, 212, 226, 229, 255, 261, 284, 319, 336, 346, 400, 412, 415, 464, 481, 501, 527, 551, 592, 626, 644, 662, 697, 704, 722, 764, 814, 832, 842, 843, 874, 891, 900, 927, 936, 975, 992, 1000, 1012, 1025, 1044, 1050, 1054, 1076, 1084, 1101, 1119, 1135, 1145, 1159, 1166, 1171, 1182, 1200, 1203, 1228, 1240, 1256, 1282, 1287, 1303, 1327, 1335, 1347, 1357, 1363, 1384, 1390, 1403, 1414, 1440, 1467, 1471, 1492, 1501, 1507, 1513, 1522, 1534, 1540, 1549, 1639, 1657, 1667, 2943, 2988, 3002, 3075, 3078, 3083, 3090, 3101, 3105, 3131, 3138, 3149, 3167, 3181, 3190, 3204, 3211, 3491, 3517, 3540, 3600, 3832
Zero-point energy: 221.4 kcal/mol
Entropy at 298.15 K (vibrations below 60 cm^-1 counted as 60): 607.7 J/(mol K)
Rotational constants (GHz): 0.539, 0.197, 0.152

41
CN([C@@H](CN)CNc1ccccc1)[C@H]1SC[C@H]1NO
H -2.4422 -2.3663 2.0403
C 3.1078 -1.7555 -0.2131
H -1.1966 4.3427 -1.4961
C 4.4539 -2.0431 -0.0651
H 0.7449 -0.9124 -0.1721
H 4.7634 -3.0690 0.0796
H -1.9298 -0.8240 -1.4991
C 2.6757 -0.4347 -0.4014
H -0.9644 1.1933 1.9644
C 4.9824 0.2828 -0.2837
H 1.0234 1.5354 0.5987
H 5.7056 1.0862 -0.3123
H 6.4564 -1.2526 0.0084
C -0.7125 1.1691 -0.6468
C -1.9177 -0.9676 -0.4240
N -4.1933 -0.7231 0.7851
H -2.3317 2.5371 -0.7169
C -3.2334 -1.5839 0.1321
C -2.6042 -2.6686 1.0079
H -1.2004 2.8702 0.5867
H 2.3722 -2.5502 -0.1898
N -1.4815 0.2378 0.1859
H -0.8799 0.8844 -1.6857
H -3.6846 -0.0173 1.3076
H -3.7475 -2.0579 -0.7010
H 0.2584 3.8483 -0.9893
O -4.8211 0.0659 -0.2473
H -3.0979 -3.6350 0.9795
C 5.4063 -1.0256 -0.1027
C -1.0938 0.1824 1.5846
S -1.0550 -2.5938 0.0284
H 1.2506 1.8071 -1.1306
H 3.3292 1.6136 -0.5615
H -0.1680 -0.3777 1.7549
C 3.6300 0.5853 -0.4263
C -1.2728 2.5789 -0.4679
H -1.8706 -0.2926 2.1813
H -5.7507 -0.1376 -0.1243
C 0.7915 1.1385 -0.4022
N -0.6186 3.5236 -1.3725
N 1.3163 -0.1939 -0.5938

### NC[C@@H](c1cccs1)c1[nH]nnc1/N=N/[C@@H]1O[C@@H](C(N)=O)[C@@H](N)S1, C12H16N8O2S2

Harmonic vibrations (cm^-1): 12, 18, 33, 42, 50, 60, 66, 84, 105, 124, 126, 175, 180, 207, 223, 242, 242, 268, 276, 293, 318, 331, 350, 361, 376, 399, 416, 455, 488, 501, 527, 535, 561, 577, 590, 627, 662, 666, 694, 708, 726, 741, 753, 756, 764, 776, 807, 835, 845, 862, 869, 884, 908, 914, 917, 932, 1001, 1016, 1031, 1046, 1057, 1063, 1075, 1097, 1108, 1113, 1136, 1146, 1155, 1159, 1199, 1221, 1242, 1253, 1260, 1289, 1295, 1316, 1330, 1335, 1342, 1350, 1365, 1375, 1378, 1400, 1428, 1432, 1473, 1485, 1517, 1545, 1567, 1604, 1620, 1640, 1655, 1761, 3017, 3048, 3055, 3068, 3080, 3117, 3198, 3224, 3255, 3489, 3496, 3528, 3578, 3598, 3600, 3737
Zero-point energy: 191.9 kcal/mol
Entropy at 298.15 K (vibrations below 60 cm^-1 counted as 60): 663.6 J/(mol K)
Rotational constants (GHz): 0.330, 0.163, 0.134

40
NC[C@@H](c1cccs1)c1[nH]nnc1/N=N/[C@@H]1O[C@@H](C(N)=O)[C@@H](N)S1
N 2.8589 1.0846 3.8288
H 1.0144 -0.9776 -3.4134
C -2.0489 -1.1884 -0.6145
N -1.9861 -3.5131 -1.3009
N -0.7073 -0.1499 1.6878
C -2.0142 -0.7991 1.6350
O -1.9682 -1.7948 0.6696
N 1.7228 0.4908 4.0414
C 1.5256 0.5163 -0.4623
O -2.3811 -1.8949 -2.8464
H -4.6386 -1.1775 -1.7938
H 4.1327 3.4128 -0.2101
S -3.2265 0.4516 1.0634
N 3.6191 2.5990 0.1004
H 2.3631 -2.6076 -1.8503
C 2.1807 2.8771 0.0863
N -4.4907 -1.0358 -0.8011
S 2.3269 -0.9493 -0.0652
H 1.8116 3.1819 -0.8971
C 2.0231 -1.6139 -1.6133
H 3.8263 1.8555 -0.5571
H 0.4918 1.2925 -2.1919
H -3.1289 0.5396 -1.3199
H -2.2869 -1.2269 2.5970
H -2.1387 -4.2431 -1.9719
C -2.1659 -2.2406 -1.6969
N -0.2713 -0.0641 2.8568
H 1.9850 3.6932 0.7830
C 1.0469 0.4795 -1.7453
H -1.9516 -3.7241 -0.3205
H -1.1469 -0.6028 -0.8088
C 1.6962 1.2324 1.9277
C 0.9866 0.5478 2.9020
N 2.8425 1.5343 2.5619
C -3.2723 -0.2682 -0.6009
H -5.2882 -0.5423 -0.4267
C 1.3770 1.6479 0.5253
H 3.6326 1.9992 2.1297
C 1.3287 -0.7465 -2.4075
H 0.3199 1.9248 0.5198

### C#CC1(/N=N/c2ccncc2C=O)CCCCC1, C14H15N3O

Harmonic vibrations (cm^-1): 13, 43, 68, 74, 90, 112, 137, 172, 185, 205, 224, 255, 284, 305, 351, 391, 394, 420, 446, 454, 509, 539, 568, 571, 583, 650, 657, 670, 674, 752, 770, 802, 838, 843, 860, 867, 894, 930, 956, 967, 973, 992, 1008, 1028, 1056, 1066, 1080, 1097, 1114, 1170, 1172, 1202, 1205, 1232, 1256, 1275, 1294, 1302, 1320, 1323, 1351, 1374, 1379, 1390, 1394, 1411, 1442, 1480, 1490, 1493, 1498, 1509, 1510, 1576, 1619, 1633, 1746, 2169, 3009, 3021, 3031, 3038, 3039, 3045, 3083, 3087, 3091, 3102, 3107, 3182, 3195, 3227, 3459
Zero-point energy: 167.1 kcal/mol
Entropy at 298.15 K (vibrations below 60 cm^-1 counted as 60): 539.7 J/(mol K)
Rotational constants (GHz): 0.805, 0.226, 0.194

33
C#CC1(/N=N/c2ccncc2C=O)CCCCC1
O -4.3506 2.2837 -0.5090
H -1.7501 -2.7155 0.5198
C -4.7619 -0.5001 -0.1585
H 3.8987 -0.4566 -0.3419
H 2.7500 -1.9938 3.0894
N -0.1766 -0.8527 0.0823
C -3.4008 1.5865 -0.2289
C 3.3043 0.0327 -1.1173
H -2.4043 2.0182 -0.0677
H 0.5606 1.7475 -0.3545
C 1.1483 1.2918 0.4457
H 1.9034 -1.6257 -1.2441
H 3.7769 -0.1929 -2.0737
N -1.1194 -0.0680 0.2700
H -5.6298 0.1170 -0.3482
C 1.8946 -0.5454 -1.1042
H 2.5179 2.9395 0.5884
H 0.6409 1.5119 1.3838
H 2.7640 2.0304 -1.6976
C -2.5905 -2.0684 0.3227
C -3.8812 -2.5624 0.2271
C 1.1661 -0.2190 0.2092
C 1.7969 -0.9198 1.3348
H -4.0660 -3.6213 0.3505
H 1.3056 -0.1087 -1.9157
H 4.2983 1.9313 -0.8501
C 2.5643 1.8609 0.4363
N -4.9619 -1.8055 -0.0136
H 3.1272 1.4439 1.2747
C -3.5080 0.1142 -0.0717
C 2.3024 -1.4909 2.2682
C 3.2820 1.5369 -0.8696
C -2.4011 -0.6995 0.1636